## Bonds broken and formed, calculated (isolated molecules, 298.15 K, bond dissociation enthalpies in kJ/mol, ±2 kJ/mol)

CSc1cncc(C(C)C)c1 + hydrogen fluoride (F) → fluoromethane (CF) + CCc1cncc(SC)c1
Broken: C-C in CSc1cncc(C(C)C)c1 321, F-H in hydrogen fluoride (F) 570
Formed: C-F in fluoromethane (CF) 461, C-H in CCc1cncc(SC)c1 366
ΔH = 891 - 827 = 64 kJ/mol